**Calculated conformers (gas phase, atoms numbered as in the SMILES, hydrogens last, ±0.004 eV)**

CC(=O)N[C@H]1N[C@@H]1c1ccc(F)cc1

{"conformer": "1", "shape": "C1-C2-N4-C5 178°; C2-N4-C5-N6 -157°; N6-C7-C8-C9 -125°", "delta_e_ev": 0.000}
{"conformer": "2", "shape": "C1-C2-N4-C5 176°; C2-N4-C5-N6 -152°; N6-C7-C8-C9 -128°", "delta_e_ev": 0.002}
{"conformer": "3", "shape": "C1-C2-N4-C5 180°; C2-N4-C5-N6 -156°; N6-C7-C8-C9 -128°", "delta_e_ev": 0.007}
{"conformer": "4", "shape": "C1-C2-N4-C5 -173°; C2-N4-C5-N6 -130°; N6-C7-C8-C9 -172°", "delta_e_ev": 0.041}
{"conformer": "5", "shape": "C1-C2-N4-C5 -6°; C2-N4-C5-N6 86°; N6-C7-C8-C9 -10°", "delta_e_ev": 0.073}

CCOc1cnc(C#N)c(C(=O)Oc2cccc3nccnc23)c1

{"conformer": "1", "shape": "C1-C2-O3-C4 -179°; C2-O3-C4-C5 179°; C7-C10-C11-O12 -157°; C10-C11-O13-C14 -164°; C11-O13-C14-C15 -118°", "delta_e_ev": 0.000}
{"conformer": "2", "shape": "C1-C2-O3-C4 -180°; C2-O3-C4-C5 178°; C7-C10-C11-O12 -165°; C10-C11-O13-C14 -166°; C11-O13-C14-C15 -119°", "delta_e_ev": 0.001}
{"conformer": "3", "shape": "C1-C2-O3-C4 -179°; C2-O3-C4-C5 -1°; C7-C10-C11-O12 -151°; C10-C11-O13-C14 176°; C11-O13-C14-C15 114°", "delta_e_ev": 0.032}
{"conformer": "4", "shape": "C1-C2-O3-C4 -180°; C2-O3-C4-C5 -2°; C7-C10-C11-O12 -156°; C10-C11-O13-C14 -163°; C11-O13-C14-C15 -119°", "delta_e_ev": 0.034}
{"conformer": "5", "shape": "C1-C2-O3-C4 179°; C2-O3-C4-C5 -179°; C7-C10-C11-O12 30°; C10-C11-O13-C14 -165°; C11-O13-C14-C15 -112°", "delta_e_ev": 0.037}

C#C/N=C\C=C/[SiH3]

{"conformer": "1", "shape": "N3-C4-C5-C6 -179°", "delta_e_ev": 0.000}
{"conformer": "2", "shape": "N3-C4-C5-C6 -180°", "delta_e_ev": 0.014}
{"conformer": "3", "shape": "N3-C4-C5-C6 49°", "delta_e_ev": 0.135}